**Calculated effects of one substituent (gas phase, 298.15 K, from a machine-learned potential, ±0.02 eV)**

Deprotonation enthalpy:

| substituent | molecule | product | deprotonation enthalpy (eV) |
| --- | --- | --- | --- |
| formyl | CC(CCC=O)C(C)(C)C | CC(C[CH-]C=O)C(C)(C)C | 15.675 |
| carboxy | CC(CCC(=O)O)C(C)(C)C | CC(C[CH-]C(=O)O)C(C)(C)C | 15.852 |
| cyano | CC(CCC#N)C(C)(C)C | CC(C[CH-]C#N)C(C)(C)C | 16.148 |
| acetyl | CC(=O)CCC(C)C(C)(C)C | CC(=O)[CH-]CC(C)C(C)(C)C | 15.777 |
| methylsulfonyl | CC(CCS(C)(=O)=O)C(C)(C)C | CC(C[CH-]S(C)(=O)=O)C(C)(C)C | 15.881 |
| nitro | CC(CC[N+](=O)[O-])C(C)(C)C | CC(C[CH-][N+](=O)[O-])C(C)(C)C | 15.333 |
| carbamoyl | CC(CCC(N)=O)C(C)(C)C | CC(C[CH-]C(N)=O)C(C)(C)C | 16.140 |
| methoxycarbonyl | COC(=O)CCC(C)C(C)(C)C | COC(=O)[CH-]CC(C)C(C)(C)C | 15.985 |

| substituent | molecule | product | deprotonation enthalpy (eV) |
| --- | --- | --- | --- |
| H | COC(=O)CC(C)=O | COC(=O)[CH-]C(C)=O | 14.844 |
| methyl | CCC(=O)CC(=O)OC | CCC(=O)[CH-]C(=O)OC | 14.856 |
| methylthio | COC(=O)CC(=O)CSC | COC(=O)[CH-]C(=O)CSC | 14.710 |
| vinyl | C=CCC(=O)CC(=O)OC | C=CCC(=O)[CH-]C(=O)OC | 14.757 |
| dimethylphosphino | COC(=O)CC(=O)CP(C)C | COC(=O)[CH-]C(=O)CP(C)C | 14.749 |
| ethyl | CCCC(=O)CC(=O)OC | CCCC(=O)[CH-]C(=O)OC | 14.816 |
| methylsulfonyl | COC(=O)CC(=O)CS(C)(=O)=O | COC(=O)[CH-]C(=O)CS(C)(=O)=O | 14.294 |
| fluoro | COC(=O)CC(=O)CF | COC(=O)[CH-]C(=O)CF | 14.640 |
| phenyl | COC(=O)CC(=O)Cc1ccccc1 | COC(=O)[CH-]C(=O)Cc1ccccc1 | 14.680 |
| trifluoromethyl | COC(=O)CC(=O)CC(F)(F)F | COC(=O)[CH-]C(=O)CC(F)(F)F | 14.486 |
| carbamoyl | COC(=O)CC(=O)CC(N)=O | COC(=O)[CH-]C(=O)CC(N)=O | 14.378 |
| methoxy | COCC(=O)CC(=O)OC | COCC(=O)[CH-]C(=O)OC | 14.779 |
| ethynyl | C#CCC(=O)CC(=O)OC | C#CCC(=O)[CH-]C(=O)OC | 14.699 |
| nitro | COC(=O)CC(=O)C[N+](=O)[O-] | COC(=O)[CH-]C(=O)C[N+](=O)[O-] | 14.180 |
| cyclopropyl | COC(=O)CC(=O)CC1CC1 | COC(=O)[CH-]C(=O)CC1CC1 | 14.782 |
| mercapto | COC(=O)CC(=O)CS | COC(=O)[CH-]C(=O)CS | 14.575 |
| diazomethyl | COC(=O)CC(=O)CC=[N+]=[N-] | COC(=O)[CH-]C(=O)CC=[N+]=[N-] | 14.574 |
| methylsulfonyloxy | COC(=O)CC(=O)COS(C)(=O)=O | COC(=O)[CH-]C(=O)COS(C)(=O)=O | 14.263 |
| acetamido | COC(=O)CC(=O)CNC(C)=O | COC(=O)[CH-]C(=O)CNC(C)=O | 14.391 |
| hydroxymethyl | COC(=O)CC(=O)CCO | COC(=O)[CH-]C(=O)CCO | 14.513 |

Imine formation with methylamine with CN:

| substituent | molecule | product | reaction enthalpy (eV) |
| --- | --- | --- | --- |
| acetoxy | COc1ccc(CC(=O)COC(C)=O)cc1 | CN=C(COC(C)=O)Cc1ccc(OC)cc1 + O | -0.061 |
| propargyl | C#CCCC(=O)Cc1ccc(OC)cc1 | C#CCCC(Cc1ccc(OC)cc1)=NC + O | 0.007 |
| silyl | COc1ccc(CC(=O)C[SiH3])cc1 | CN=C(C[SiH3])Cc1ccc(OC)cc1 + O | -0.024 |
| 2-hydroxyethyl | COc1ccc(CC(=O)CCCO)cc1 | CN=C(CCCO)Cc1ccc(OC)cc1 + O | 0.022 |
| H | COc1ccc(CC(C)=O)cc1 | CN=C(C)Cc1ccc(OC)cc1 + O | -0.025 |
| bromo | COc1ccc(CC(=O)CBr)cc1 | CN=C(CBr)Cc1ccc(OC)cc1 + O | -0.075 |